Bond lengths and angles, calculated (gas phase, atoms numbered as in the SMILES, hydrogens last)

**C#CCCSCc1ccc([N+](=O)[O-])cc1**

| bond | length (Å) |
| --- | --- |
| C1#C2 | 1.205 |
| C2-C3 | 1.461 |
| C3-C4 | 1.529 |
| C4-S5 | 1.803 |
| S5-C6 | 1.817 |
| C6-C7 | 1.500 |
| C7:C8 | 1.393 |
| C8:C9 | 1.390 |
| C9:C10 | 1.383 |
| C10-N11 | 1.468 |
| N11=O12 | 1.222 |
| N11-O13 | 1.222 |
| C10:C14 | 1.389 |
| C14:C15 | 1.385 |
| C15:C7 | 1.397 |

| angle | value (degrees) |
| --- | --- |
| C1-C2-C3 | 177.9 |
| C2-C3-C4 | 111.3 |
| C3-C4-S5 | 113.5 |
| C4-S5-C6 | 100.6 |
| S5-C6-C7 | 112.8 |
| C6-C7-C8 | 120.5 |
| C6-C7-C15 | 120.3 |
| C8-C7-C15 | 119.2 |
| C7-C8-C9 | 120.9 |
| C8-C9-C10 | 118.3 |
| C9-C10-N11 | 118.9 |
| C9-C10-C14 | 122.3 |
| N11-C10-C14 | 118.8 |
| C10-N11-O12 | 117.6 |

**C#CCSCB(O)O**

| bond | length (Å) |
| --- | --- |
| C1#C2 | 1.205 |
| C2-C3 | 1.456 |
| C3-S4 | 1.817 |
| S4-C5 | 1.809 |
| C5-B6 | 1.582 |
| B6-O7 | 1.359 |
| B6-O8 | 1.360 |

| angle | value (degrees) |
| --- | --- |
| C1-C2-C3 | 178.3 |
| C2-C3-S4 | 112.8 |
| C3-S4-C5 | 99.3 |
| S4-C5-B6 | 113.5 |
| C5-B6-O7 | 118.4 |
| C5-B6-O8 | 121.9 |
| O7-B6-O8 | 119.6 |

**C#CCSCBr**

| bond | length (Å) |
| --- | --- |
| C1#C2 | 1.205 |
| C2-C3 | 1.455 |
| C3-S4 | 1.814 |
| S4-C5 | 1.774 |
| C5-Br6 | 1.957 |

| angle | value (degrees) |
| --- | --- |
| C1-C2-C3 | 178.0 |
| C2-C3-S4 | 113.0 |
| C3-S4-C5 | 99.1 |
| S4-C5-Br6 | 114.5 |

**C#CCSCC(=O)OC**

| bond | length (Å) |
| --- | --- |
| C1#C2 | 1.206 |
| C2-C3 | 1.455 |
| C3-S4 | 1.817 |
| S4-C5 | 1.792 |
| C5-C6 | 1.511 |
| C6=O7 | 1.203 |
| C6-O8 | 1.341 |
| O8-C9 | 1.433 |

| angle | value (degrees) |
| --- | --- |
| C1-C2-C3 | 177.8 |
| C2-C3-S4 | 112.8 |
| C3-S4-C5 | 100.0 |
| S4-C5-C6 | 115.0 |
| C5-C6-O7 | 126.2 |
| C5-C6-O8 | 110.0 |
| O7-C6-O8 | 123.7 |
| C6-O8-C9 | 114.4 |

**C#CCSCC(C)(C)C**

| bond | length (Å) |
| --- | --- |
| C1#C2 | 1.205 |
| C2-C3 | 1.455 |
| C3-S4 | 1.819 |
| S4-C5 | 1.810 |
| C5-C6 | 1.534 |
| C6-C7 | 1.525 |
| C6-C8 | 1.528 |
| C6-C9 | 1.525 |

| angle | value (degrees) |
| --- | --- |
| C1-C2-C3 | 178.2 |
| C2-C3-S4 | 113.4 |
| C3-S4-C5 | 101.9 |
| S4-C5-C6 | 117.2 |
| C5-C6-C7 | 111.2 |
| C5-C6-C8 | 107.0 |
| C5-C6-C9 | 110.1 |
| C7-C6-C8 | 109.3 |
| C7-C6-C9 | 109.6 |
| C8-C6-C9 | 109.5 |

**C#CCSCC(F)(F)F**

| bond | length (Å) |
| --- | --- |
| C1#C2 | 1.205 |
| C2-C3 | 1.454 |
| C3-S4 | 1.820 |
| S4-C5 | 1.795 |
| C5-C6 | 1.508 |
| C6-F7 | 1.340 |
| C6-F8 | 1.333 |
| C6-F9 | 1.339 |

| angle | value (degrees) |
| --- | --- |
| C1-C2-C3 | 177.4 |
| C2-C3-S4 | 113.0 |
| C3-S4-C5 | 101.0 |
| S4-C5-C6 | 114.7 |
| C5-C6-F7 | 110.1 |
| C5-C6-F8 | 112.5 |
| C5-C6-F9 | 112.1 |
| F7-C6-F8 | 107.3 |
| F7-C6-F9 | 107.1 |
| F8-C6-F9 | 107.4 |